Bonds broken and formed, calculated (isolated molecules, 298.15 K, bond dissociation enthalpies in kJ/mol, machine-learned potential, ±2 kJ/mol)

CN(C)C1CC1Cn1cccn1 + N → CN(C)C1CC1CN + c1cn[nH]c1: ΔH 39.7 kJ/mol
  broken: C-N in CN(C)C1CC1Cn1cccn1 394.3, N-H in N 448.6
  formed: C-N in CN(C)C1CC1CN 347.5, N-H in c1cn[nH]c1 455.7

O=[N+]([O-])c1ccc(C(F)F)nc1 + Cl → O=[N+]([O-])c1ccc(Cl)nc1 + FCF: ΔH 41.4 kJ/mol
  broken: C-C in O=[N+]([O-])c1ccc(C(F)F)nc1 424.1, Cl-H in Cl 431.1
  formed: C-Cl in O=[N+]([O-])c1ccc(Cl)nc1 388.7, C-H in FCF 425.1

[N-]=[N+]=NC=CCO + ClCl → [N-]=[N+]=NC=CCl + OCCl: ΔH -88.3 kJ/mol
  broken: C-C in [N-]=[N+]=NC=CCO 414.9, Cl-Cl in ClCl 242.0
  formed: C-Cl in [N-]=[N+]=NC=CCl 397.1, C-Cl in OCCl 348.1